A distorted molecule, calculated positions (Å) and forces (eV/Å, ±0.009). Atoms in the order of the SMILES, hydrogens last

## COc1ccc([C@@H]2C[C@@H]2Cl)cc1

Energy above the relaxed shape: 0.356 eV

23
positions, forces
C -2.757 2.021 -2.189 0.337 3.276 -0.840
O -1.847 1.060 -2.493 1.507 -1.994 0.118
C -1.001 0.640 -1.481 -0.575 0.920 -0.342
C -0.958 1.273 -0.255 0.807 -0.791 0.778
C -0.050 0.810 0.723 0.471 -0.153 -1.027
C 0.864 -0.218 0.410 -1.361 0.592 0.036
C 1.816 -0.670 1.431 1.110 -0.417 0.091
C 2.144 -2.170 1.613 0.192 1.975 0.881
C 1.401 -1.380 2.676 -0.009 -0.592 -0.227
Cl -0.294 -1.761 2.974 0.191 0.089 -0.139
C 0.787 -0.804 -0.863 1.345 -0.558 1.735
C -0.121 -0.393 -1.760 -1.286 -0.210 -3.105
H -3.342 2.212 -3.080 -0.167 -0.253 -0.187
H -3.417 1.797 -1.397 -0.635 -0.446 1.111
H -2.249 3.028 -1.998 -0.550 -1.154 0.140
H -1.603 2.085 -0.043 -0.444 0.559 0.257
H 0.023 1.307 1.680 -0.162 -0.073 0.047
H 2.680 -0.004 1.551 -0.357 -0.274 0.149
H 3.178 -2.418 1.807 -0.146 -0.175 -0.017
H 1.553 -2.824 1.046 -0.525 -0.836 -0.595
H 1.895 -1.169 3.603 0.165 0.133 0.140
H 1.478 -1.606 -1.083 -0.046 -0.013 -0.157
H -0.189 -0.841 -2.786 0.135 0.398 1.150